Molecules relaxed and distorted: calculated positions (Å); atoms in the order of the SMILES, hydrogens last

**OC(O)/C=C\[SiH3]**

Relaxed:
atom x y z
O1 0.923 -0.344 1.147
C2 1.186 0.595 0.134
O3 1.788 1.756 0.646
C4 -0.060 1.032 -0.580
C5 -1.128 0.245 -0.750
Si6 -1.307 -1.544 -0.236
H7 0.311 0.072 1.762
H8 1.866 0.076 -0.546
H9 2.613 1.496 1.060
H10 -0.032 2.043 -0.966
H11 -1.964 0.682 -1.289
H12 -1.609 -1.693 1.200
H13 -2.466 -2.074 -0.988
H14 -0.122 -2.343 -0.591

0.357 eV higher:
atom x y z
O1 0.923 -0.344 1.147
C2 1.186 0.595 0.134
O3 1.788 1.756 0.646
C4 -0.063 0.931 -0.542
C5 -1.128 0.245 -0.750
Si6 -1.307 -1.544 -0.236
H7 0.311 0.072 1.762
H8 1.866 0.076 -0.546
H9 2.613 1.496 1.060
H10 -0.032 2.043 -0.966
H11 -1.964 0.682 -1.289
H12 -1.609 -1.693 1.200
H13 -2.466 -2.074 -0.988
H14 -0.122 -2.343 -0.591

**CC(=O)O[C@H]1CCC[C@@H]1N=[N+]=[N-]**

9.883 eV higher:
atom x y z
C1 0.966 3.121 0.519
C2 1.006 1.794 0.537
O3 1.632 1.029 1.368
O4 -0.078 1.298 0.256
C5 -0.439 0.058 0.429
C6 -1.813 -0.483 -0.092
C7 -1.658 -1.474 -1.146
C8 -0.449 -1.191 -1.638
C9 0.462 -0.854 -0.506
N10 0.914 -2.327 0.438
N11 1.570 -2.171 1.343
N12 2.136 -2.372 2.239
H13 0.263 3.915 0.536
H14 2.143 3.731 1.188
H15 1.399 3.185 -0.511
H16 -0.252 -0.369 1.403
H17 -2.201 0.592 -0.281
H18 -2.382 -0.819 0.911
H19 -2.410 -1.486 -1.762
H20 -1.642 -2.789 -0.588
H21 0.019 -1.985 -2.099
H22 -0.414 -0.385 -2.186
H23 1.532 -0.576 -0.530

Relaxed:
atom x y z
C1 1.161 3.239 0.508
C2 0.975 1.786 0.824
O3 1.707 1.119 1.509
O4 -0.132 1.297 0.228
C5 -0.399 -0.096 0.480
C6 -1.832 -0.391 0.015
C7 -1.710 -1.478 -1.063
C8 -0.309 -1.257 -1.630
C9 0.520 -0.976 -0.388
N10 0.763 -2.275 0.274
N11 1.477 -2.202 1.282
N12 2.121 -2.266 2.212
H13 0.241 3.786 0.704
H14 1.975 3.634 1.104
H15 1.392 3.348 -0.550
H16 -0.231 -0.284 1.539
H17 -2.240 0.526 -0.409
H18 -2.471 -0.686 0.844
H19 -2.492 -1.406 -1.815
H20 -1.765 -2.469 -0.612
H21 0.079 -2.101 -2.197
H22 -0.296 -0.371 -2.266
H23 1.469 -0.480 -0.592

**CC(=O)C1=C[C@H](N(C)C)C1**

Relaxed:
atom x y z
C1 -0.727 3.151 -1.882
C2 -0.536 1.706 -2.262
O3 -0.471 1.339 -3.420
C4 -0.425 0.729 -1.167
C5 -0.502 0.816 0.173
C6 -0.340 -0.679 0.368
N7 0.824 -1.108 1.113
C8 0.948 -2.554 1.043
C9 0.729 -0.684 2.499
C10 -0.202 -0.765 -1.186
H11 -1.652 3.267 -1.316
H12 -0.766 3.761 -2.779
H13 0.091 3.482 -1.243
H14 -0.653 1.635 0.861
H15 -1.259 -1.163 0.740
H16 0.088 -3.065 1.504
H17 1.019 -2.870 0.004
H18 1.853 -2.866 1.561
H19 -0.152 -1.108 3.006
H20 0.672 0.401 2.554
H21 1.619 -1.006 3.036
H22 0.795 -1.065 -1.506
H23 -0.955 -1.355 -1.704

0.590 eV higher:
atom x y z
C1 -0.732 3.224 -1.989
C2 -0.536 1.706 -2.262
O3 -0.471 1.339 -3.420
C4 -0.425 0.729 -1.167
C5 -0.502 0.816 0.173
C6 -0.340 -0.679 0.368
N7 0.824 -1.108 1.113
C8 0.948 -2.554 1.043
C9 0.729 -0.684 2.499
C10 -0.202 -0.765 -1.186
H11 -1.652 3.267 -1.316
H12 -0.766 3.761 -2.779
H13 0.091 3.482 -1.243
H14 -0.653 1.635 0.861
H15 -1.259 -1.163 0.740
H16 0.088 -3.065 1.504
H17 1.019 -2.870 0.004
H18 1.853 -2.866 1.561
H19 -0.152 -1.108 3.006
H20 0.672 0.401 2.554
H21 1.619 -1.006 3.036
H22 0.795 -1.065 -1.506
H23 -0.955 -1.355 -1.704

**COC(=O)c1ccc([N+](=O)[O-])s1**

10.287 eV higher:
atom x y z
C1 0.924 -3.167 1.318
O2 0.386 -1.904 0.771
C3 0.880 -1.120 0.295
O4 2.141 -1.345 -0.167
C5 0.159 0.103 -0.175
C6 1.055 1.008 -0.832
C7 0.078 2.077 -0.976
C8 -1.123 1.705 -0.388
N9 -2.360 2.628 -0.481
O10 -3.530 2.366 0.256
O11 -2.100 3.799 -1.043
S12 -1.223 0.200 0.253
H13 -0.090 -3.803 1.757
H14 1.740 -3.117 1.728
H15 1.304 -3.858 0.352
H16 2.081 1.245 -1.303
H17 0.264 2.950 -1.499

Relaxed:
atom x y z
C1 0.936 -3.267 1.185
O2 0.291 -2.029 0.852
C3 1.054 -1.174 0.161
O4 2.192 -1.386 -0.171
C5 0.327 0.070 -0.151
C6 0.854 1.134 -0.843
C7 -0.073 2.186 -0.993
C8 -1.264 1.862 -0.404
N9 -2.439 2.695 -0.365
O10 -3.417 2.244 0.216
O11 -2.374 3.786 -0.913
S12 -1.300 0.322 0.330
H13 0.199 -3.838 1.736
H14 1.815 -3.076 1.794
H15 1.232 -3.787 0.278
H16 1.866 1.133 -1.215
H17 0.100 3.124 -1.495

**COCCSC(=O)Cc1ccc(C#N)cc1**

Relaxed:
atom x y z
C1 -3.572 0.736 0.923
O2 -3.221 -0.582 0.568
C3 -2.839 -0.670 -0.783
C4 -2.355 -2.076 -1.047
S5 -0.830 -2.460 -0.164
C6 0.325 -1.714 -1.267
O7 0.025 -1.194 -2.316
C8 1.748 -1.731 -0.736
C9 2.049 -0.398 -0.102
C10 2.320 0.714 -0.902
C11 2.552 1.954 -0.330
C12 2.510 2.095 1.059
C13 2.745 3.376 1.657
N14 2.930 4.411 2.143
C15 2.235 0.991 1.867
C16 2.005 -0.246 1.283
H17 -2.729 1.419 0.781
H18 -3.853 0.724 1.972
H19 -4.418 1.094 0.327
H20 -2.049 0.052 -1.013
H21 -3.694 -0.454 -1.436
H22 -2.163 -2.221 -2.109
H23 -3.093 -2.800 -0.707
H24 1.870 -2.534 -0.010
H25 2.407 -1.912 -1.584
H26 2.340 0.603 -1.978
H27 2.764 2.814 -0.948
H28 2.202 1.107 2.940
H29 1.784 -1.101 1.908

9.265 eV higher:
atom x y z
C1 -3.601 0.714 0.884
O2 -3.322 -0.610 0.396
C3 -2.817 -0.706 -0.701
C4 -2.321 -2.176 -1.018
S5 -0.872 -2.316 -0.215
C6 0.396 -1.750 -1.379
O7 -0.031 -1.227 -2.253
C8 1.593 -1.818 -0.771
C9 1.955 -0.525 -0.221
C10 2.374 0.676 -0.961
C11 2.551 2.080 -0.263
C12 2.479 1.977 1.109
C13 2.654 3.165 1.652
N14 2.852 4.442 2.190
C15 2.199 0.925 1.937
C16 2.032 -0.269 1.209
H17 -2.645 1.488 0.834
H18 -3.869 0.785 2.063
H19 -4.309 1.064 0.284
H20 -2.129 0.019 -1.045
H21 -3.768 -0.554 -1.489
H22 -2.176 -2.265 -2.047
H23 -3.207 -2.839 -0.783
H24 1.893 -2.671 -0.038
H25 2.406 -1.825 -1.621
H26 2.221 0.553 -2.020
H27 2.804 2.794 -0.826
H28 2.145 1.191 3.085
H29 1.783 -1.237 1.861

**C#C/C(=C\Cl)C1CC1**

Relaxed:
atom x y z
C1 -0.169 -2.664 1.472
C2 -0.377 -1.552 1.050
C3 -0.594 -0.253 0.501
C4 -1.272 0.693 1.165
Cl5 -1.920 0.468 2.738
C6 -0.032 0.002 -0.855
C7 0.380 1.378 -1.285
C8 1.427 0.341 -0.989
H9 0.004 -3.637 1.859
H10 -1.457 1.668 0.746
H11 -0.433 -0.645 -1.623
H12 0.276 2.189 -0.581
H13 0.207 1.649 -2.315
H14 1.987 0.454 -0.072
H15 1.972 -0.091 -1.813

8.665 eV higher:
atom x y z
C1 -0.341 -2.621 1.567
C2 -0.385 -1.463 1.206
C3 -0.330 -0.397 0.358
C4 -1.179 0.656 1.094
Cl5 -1.939 0.397 2.652
C6 0.019 0.214 -0.980
C7 0.316 1.217 -1.389
C8 1.374 0.412 -1.094
H9 0.193 -3.565 2.069
H10 -1.620 1.607 0.882
H11 -0.440 -0.545 -1.823
H12 0.235 2.341 -0.679
H13 0.375 1.560 -2.315
H14 1.869 0.414 -0.127
H15 1.985 0.051 -1.829

**CO/C(CC1CCC1)=N/CCF**

1.653 eV higher:
atom x y z
C1 -2.845 -0.583 1.760
O2 -1.416 -0.231 1.801
C3 -0.735 -0.506 0.771
C4 0.599 -0.045 0.856
C5 0.690 1.436 0.468
C6 2.018 2.200 0.375
C7 1.552 3.009 -0.868
C8 0.433 1.808 -1.020
N9 -1.179 -1.375 -0.149
C10 -0.438 -1.844 -1.251
C11 -0.083 -3.277 -0.964
F12 0.940 -3.315 -0.004
H13 -3.253 -0.151 2.637
H14 -3.448 -0.288 0.844
H15 -2.907 -1.678 1.829
H16 0.953 -0.087 1.900
H17 1.343 -0.626 0.196
H18 -0.003 1.950 1.048
H19 2.389 2.717 1.285
H20 2.790 1.496 0.075
H21 2.179 3.126 -1.654
H22 1.033 3.830 -0.552
H23 0.865 1.052 -1.700
H24 -0.612 2.045 -1.415
H25 0.425 -1.308 -1.507
H26 -1.058 -1.863 -2.212
H27 -0.870 -3.901 -0.727
H28 0.501 -3.676 -1.873

Relaxed:
atom x y z
C1 -2.844 -0.584 1.749
O2 -1.486 -0.154 1.741
C3 -0.730 -0.606 0.716
C4 0.656 -0.033 0.822
C5 0.679 1.437 0.439
C6 2.041 2.162 0.377
C7 1.507 2.952 -0.837
C8 0.460 1.835 -1.038
N9 -1.245 -1.369 -0.156
C10 -0.445 -1.872 -1.251
C11 -0.006 -3.289 -0.979
F12 0.919 -3.299 0.059
H13 -3.286 -0.121 2.623
H14 -3.353 -0.264 0.842
H15 -2.901 -1.668 1.815
H16 0.977 -0.148 1.858
H17 1.349 -0.595 0.200
H18 -0.009 1.995 1.075
H19 2.366 2.717 1.255
H20 2.829 1.470 0.079
H21 2.195 3.157 -1.653
H22 1.035 3.882 -0.525
H23 0.842 1.062 -1.706
H24 -0.544 2.111 -1.354
H25 0.436 -1.266 -1.478
H26 -1.068 -1.887 -2.147
H27 -0.851 -3.903 -0.672
H28 0.478 -3.723 -1.853